## Conformers (computed, isolated molecules, atoms numbered as in the SMILES, hydrogens last, ±0.1 kcal/mol)

### CC#C[C@H]1C=CCC[C@H]1[Si](C)(C)C

{"conformer": "1", "shape": "C8-C9-Si10-C11 -76°", "delta_e_kcal_per_mol": 0.00}
{"conformer": "2", "shape": "C8-C9-Si10-C11 -149°", "delta_e_kcal_per_mol": 1.33}

### CC#C[C@H]1C=CCC[C@@H]1[Si](C)(C)C

{"conformer": "1", "shape": "C8-C9-Si10-C11 58°", "delta_e_kcal_per_mol": 0.00}
{"conformer": "2", "shape": "C8-C9-Si10-C11 159°", "delta_e_kcal_per_mol": 0.79}

### CC#C[C@H]1C=CCC[C@H]1c1ccc(C)cc1

{"conformer": "1", "shape": "C8-C9-C10-C11 31°", "delta_e_kcal_per_mol": 0.00}
{"conformer": "2", "shape": "C8-C9-C10-C11 -88°", "delta_e_kcal_per_mol": 1.24}
{"conformer": "3", "shape": "C8-C9-C10-C11 90°", "delta_e_kcal_per_mol": 1.28}
{"conformer": "4", "shape": "C8-C9-C10-C11 -55°", "delta_e_kcal_per_mol": 2.07}